Distorted molecules: computed positions (Å) and forces (eV/Å, ±0.009); atoms in the order of the SMILES, hydrogens last

# CC(C)(C)CBB(O)O

Energy above the relaxed shape: 0.279 eV

atom x y z Fx Fy Fz
C1 0.370 1.707 0.853 0.532 1.414 0.790
C2 -0.430 0.454 1.004 -2.036 0.767 -1.278
C3 0.081 -0.404 2.105 -0.360 -1.569 0.477
C4 -1.891 0.870 1.304 -0.053 0.360 0.110
C5 -0.459 -0.274 -0.336 1.746 0.869 -1.253
B6 0.926 -0.778 -0.961 -0.478 0.012 0.671
B7 1.027 -1.320 -2.569 -0.650 -0.896 1.053
O8 0.423 -2.516 -2.898 0.124 0.678 0.701
O9 1.679 -0.677 -3.549 1.005 1.286 -0.820
H10 0.386 2.277 1.800 -0.150 -0.168 -0.249
H11 0.035 2.418 0.082 -0.172 -0.511 0.102
H12 1.403 1.485 0.666 0.687 -0.209 -0.299
H13 0.037 0.117 3.057 0.112 0.061 0.140
H14 -0.542 -1.340 2.204 0.516 0.908 -0.082
H15 1.098 -0.737 1.912 0.144 0.083 0.101
H16 -2.346 1.533 0.527 0.543 -0.590 0.484
H17 -2.510 -0.014 1.418 -0.180 -0.155 -0.128
H18 -1.941 1.400 2.260 0.014 0.082 -0.051
H19 -1.004 0.285 -1.129 0.213 0.031 0.573
H20 -1.019 -1.164 -0.276 -0.927 -1.523 0.236
H21 1.898 -0.846 -0.231 -0.252 0.085 -0.291
H22 0.595 -2.715 -3.808 0.059 -0.287 -0.743
H23 2.142 0.132 -3.269 -0.438 -0.728 -0.242

# C=C[C@@H](CO)O/C=C\CCl

Energy above the relaxed shape: 0.262 eV

atom x y z Fx Fy Fz
C1 1.556 1.089 1.251 0.022 0.019 0.021
C2 1.991 0.301 0.270 -0.047 0.076 -0.039
C3 1.112 -0.562 -0.582 0.687 -0.298 -0.054
C4 1.416 -2.057 -0.314 -6.130 1.364 1.067
O5 0.597 -2.852 -1.188 0.958 -0.181 -0.047
O6 -0.274 -0.334 -0.337 0.193 -0.377 0.088
C7 -0.786 0.785 -0.915 0.088 -0.024 -0.032
C8 -1.933 1.328 -0.506 -0.010 0.001 0.002
C9 -2.705 0.807 0.647 -0.014 0.004 -0.004
Cl10 -2.498 1.875 2.089 0.000 0.002 0.006
H11 2.251 1.673 1.836 -0.005 -0.006 0.008
H12 0.505 1.176 1.487 0.005 0.001 -0.001
H13 3.052 0.237 0.050 -0.012 0.005 0.004
H14 1.315 -0.380 -1.644 -0.024 0.055 0.002
H15 1.067 -2.232 0.741 0.706 0.013 -0.706
H16 2.384 -2.281 -0.442 3.404 -0.887 -0.593
H17 -0.325 -2.602 -1.097 0.170 0.249 0.267
H18 -0.213 1.193 -1.739 -0.003 0.002 -0.003
H19 -2.293 2.205 -1.023 0.009 -0.008 0.006
H20 -2.363 -0.176 0.949 0.005 -0.013 0.008
H21 -3.772 0.785 0.455 -0.002 0.003 0.000